**Calculated reaction thermochemistry (isolated molecules, 298.15 K, machine-learned potential, ±0.6 kcal/mol)**

reaction,reaction enthalpy (kcal/mol),ΔG (kcal/mol)
Cc1cnccc1CO + O[N+](=O)[O-] ⇌ Cc1cncc([N+](=O)[O-])c1CO + O,-27.8,-25.6
Cc1cnccc1CO + O[N+](=O)[O-] ⇌ Cc1cnc([N+](=O)[O-])cc1CO + O,-29.4,-28.2
Cc1cnccc1CO ⇌ Cc1cnccc1C=O + [H][H],16.1,7.8
Cc1cnccc1CO + ClCl ⇌ Cc1cnccc1C(O)Cl + Cl,-32.6,-31.7
SN1CCC(C2CC2)C1 + [H][H] ⇌ CC(C)C1CCN(S)C1,-37.7,-29.5
SN1CCC(C2CC2)C1 + [H][H] ⇌ CCCC1CCN(S)C1,-35.8,-27.9
SN1CCC(C2CC2)C1 + ClCl ⇌ SN1CCC(C2CC2Cl)C1 + Cl,-28.2,-27.3
SN1CCC(C2CC2)C1 + ClCl ⇌ SN1CC(Cl)C(C2CC2)C1 + Cl,-30.3,-29.6
NC1CNC(=O)C1 + ClCl ⇌ NC1CNC(=O)C1Cl + Cl,-28.3,-27.6
NC1CNC(=O)C1 + ClCl ⇌ NC1(Cl)CNC(=O)C1 + Cl,-34.6,-33.9